Tautomers, computed (isolated molecules, 298.15 K, ±3 kJ/mol)

tautomer A: tautomer B | ΔH (A to B) (kJ/mol) | ΔG (A to B) (kJ/mol)
N#Cc1ccc(C=CC(=O)CC2CC2)cc1: N#Cc1ccc(C=CC(O)=CC2CC2)cc1 | 34 | 36